Bond lengths and angles of C=C[C@H](OC(=O)CCN)Oc1ccccc1 (calculated, gas phase, atoms numbered as in the SMILES, hydrogens last):

bond: length (Å)
- C1=C2: 1.329
- C2-C3: 1.490
- C3-O4: 1.445
- O4-C5: 1.346
- C5=O6: 1.205
- C5-C7: 1.506
- C7-C8: 1.521
- C8-N9: 1.461
- C3-O10: 1.388
- O10-C11: 1.375
- C11:C12: 1.390
- C12:C13: 1.394
- C13:C14: 1.387
- C14:C15: 1.393
- C15:C16: 1.386
- C16:C11: 1.393

angle: value (degrees)
- C1-C2-C3: 122.3
- C2-C3-O4: 109.6
- C2-C3-O10: 108.0
- O4-C3-O10: 106.8
- C3-O4-C5: 115.7
- O4-C5-O6: 123.9
- O4-C5-C7: 111.8
- O6-C5-C7: 124.3
- C5-C7-C8: 109.5
- C7-C8-N9: 109.1
- C3-O10-C11: 118.1
- O10-C11-C12: 124.4
- O10-C11-C16: 114.9
- C12-C11-C16: 120.6